# Calculated conformers of C=CC1=CCC[C@H]1CC(C)=O (gas phase, atoms numbered as in the SMILES, hydrogens last, ±0.004 eV)

conformer	shape	energy above the lowest (eV)
1	C1-C2-C3-C4 178°; C6-C7-C8-C9 -74°; C7-C8-C9-C10 176°	0.000
2	C1-C2-C3-C4 178°; C6-C7-C8-C9 -72°; C7-C8-C9-C10 -84°	0.029
3	C1-C2-C3-C4 176°; C6-C7-C8-C9 60°; C7-C8-C9-C10 101°	0.029
4	C1-C2-C3-C4 173°; C6-C7-C8-C9 -174°; C7-C8-C9-C10 -115°	0.052
5	C1-C2-C3-C4 -38°; C6-C7-C8-C9 -67°; C7-C8-C9-C10 171°	0.124